Bond strengths, computed (isolated molecules, 298.15 K, ±0.02 eV)

C=C(C)COC(=O)OCc1ccc(Cl)cc1

bond: radicals formed; bond dissociation enthalpy (eV)
C-O: [CH2]C(=C)C + [O]C(=O)OCc1ccc(Cl)cc1; 3.323
C-O: C=C(C)COC([O])=O + [CH2]c1ccc(Cl)cc1; 3.330
C-H: C=C(C)[CH]OC(=O)OCc1ccc(Cl)cc1 + [H]; 3.712
C-H: C=C(C)COC(=O)O[CH]c1ccc(Cl)cc1 + [H]; 3.756
C-H: [CH2]C(=C)COC(=O)OCc1ccc(Cl)cc1 + [H]; 3.868
C-Cl: C=C(C)COC(=O)OCc1cc[c]cc1 + [Cl]; 4.207
C-C: C=[C]C + [CH2]OC(=O)OCc1ccc(Cl)cc1; 4.273
C-C: C=[C]COC(=O)OCc1ccc(Cl)cc1 + [CH3]; 4.391
C-O: C=C(C)CO[C]=O + [O]Cc1ccc(Cl)cc1; 4.440
C-O: C=C(C)C[O] + O=[C]OCc1ccc(Cl)cc1; 4.441
C-C: [CH2]OC(=O)OCC(=C)C + Clc1cc[c]cc1; 4.477
C-H: [CH]=C(C)COC(=O)OCc1ccc(Cl)cc1 + [H]; 4.879
C-H: C=C(C)COC(=O)OCc1[c]cc(Cl)cc1 + [H]; 4.914
C-H: C=C(C)COC(=O)OCc1c[c]c(Cl)cc1 + [H]; 4.967

C=CCCOC(=O)OCC(=C)C

C-C: [CH2]C=C + [CH2]OC(=O)OCC(=C)C; 3.288
C-O: C=CCCOC([O])=O + [CH2]C(=C)C; 3.299
C-H: C=CCCOC(=O)O[CH]C(=C)C + [H]; 3.717
C-H: C=C[CH]COC(=O)OCC(=C)C + [H]; 3.814
C-H: [CH2]C(=C)COC(=O)OCCC=C + [H]; 3.899
C-O: [CH2]CC=C + C=C(C)COC([O])=O; 3.925
C-C: [CH2]OC(=O)OCCC=C + C=[C]C; 4.273
C-H: C=CC[CH]OC(=O)OCC(=C)C + [H]; 4.296
C-C: [CH]=C + [CH2]COC(=O)OCC(=C)C; 4.414
C-C: C=[C]COC(=O)OCCC=C + [CH3]; 4.428
C-O: C=CCC[O] + C=C(C)CO[C]=O; 4.447
C-O: C=CCCO[C]=O + C=C(C)C[O]; 4.450
C-H: C=[C]CCOC(=O)OCC(=C)C + [H]; 4.714
C-H: [CH]=CCCOC(=O)OCC(=C)C + [H]; 4.844
C-H: [CH]=C(C)COC(=O)OCCC=C + [H]; 4.863

C=CCCOC(=O)OCCCO

C-C: [CH2]C=C + [CH2]OC(=O)OCCCO; 3.281
C-H: C=C[CH]COC(=O)OCCCO + [H]; 3.923
C-C: [CH2]COC(=O)OCCC=C + [CH2]O; 3.933
C-O: [CH2]CC=C + [O]C(=O)OCCCO; 3.958
C-O: C=CCCOC([O])=O + [CH2]CCO; 4.026
C-C: [CH2]OC(=O)OCCC=C + [CH2]CO; 4.042
C-H: C=CCCOC(=O)OCC[CH]O + [H]; 4.147
C-O: [CH2]CCOC(=O)OCCC=C + [OH]; 4.220
C-H: C=CCCOC(=O)OC[CH]CO + [H]; 4.341
C-H: C=CCCOC(=O)O[CH]CCO + [H]; 4.371
C-H: C=CC[CH]OC(=O)OCCCO + [H]; 4.385
C-C: [CH]=C + [CH2]COC(=O)OCCCO; 4.385
C-O: C=CCC[O] + O=[C]OCCCO; 4.485
C-O: C=CCCO[C]=O + [O]CCCO; 4.542
O-H: C=CCCOC(=O)OCCC[O] + [H]; 4.672
C-H: C=[C]CCOC(=O)OCCCO + [H]; 4.690
C-H: [CH]=CCCOC(=O)OCCCO + [H]; 4.848

C=CCCOC(=O)OCCN

C-C: [CH2]C=C + [CH2]OC(=O)OCCN; 3.265
C-C: [CH2]OC(=O)OCCC=C + [CH2]N; 3.618
C-N: [CH2]COC(=O)OCCC=C + [NH2]; 3.788
C-H: C=C[CH]COC(=O)OCCN + [H]; 3.805
C-O: [CH2]CC=C + NCCOC([O])=O; 3.902
C-O: C=CCCOC([O])=O + [CH2]CN; 3.924
C-H: C=CCCOC(=O)OC[CH]N + [H]; 3.989
C-H: C=CCCOC(=O)O[CH]CN + [H]; 4.280
C-H: C=CC[CH]OC(=O)OCCN + [H]; 4.319
C-C: [CH]=C + [CH2]COC(=O)OCCN; 4.396
N-H: C=CCCOC(=O)OCC[NH] + [H]; 4.397
C-O: C=CCC[O] + NCCO[C]=O; 4.434
C-O: C=CCCO[C]=O + NCC[O]; 4.441
C-H: C=[C]CCOC(=O)OCCN + [H]; 4.686
C-H: [CH]=CCCOC(=O)OCCN + [H]; 4.835

C=CCOC(=O)OCC1CC1

C-O: [CH2]C=C + [O]C(=O)OCC1CC1; 3.195
C-H: C=C[CH]OC(=O)OCC1CC1 + [H]; 3.611
C-O: C=CCOC([O])=O + [CH2]C1CC1; 3.791
C-H: C=CCOC(=O)O[CH]C1CC1 + [H]; 4.193
C-C: [CH2]OC(=O)OCC=C + [CH]1CC1; 4.311
C-C: [CH]=C + [CH2]OC(=O)OCC1CC1; 4.323
C-O: C=CC[O] + O=[C]OCC1CC1; 4.423
C-O: C=CCO[C]=O + [O]CC1CC1; 4.426
C-H: C=CCOC(=O)OC[C]1CC1 + [H]; 4.660
C-H: C=CCOC(=O)OCC1[CH]C1 + [H]; 4.730
C-H: C=[C]COC(=O)OCC1CC1 + [H]; 4.757
C-H: [CH]=CCOC(=O)OCC1CC1 + [H]; 4.828

C=CCOC(=O)OCN

C-O: [CH2]C=C + NCOC([O])=O; 3.212
C-H: C=C[CH]OC(=O)OCN + [H]; 3.612
C-O: C=CCOC([O])=O + [CH2]N; 3.812
C-N: [CH2]OC(=O)OCC=C + [NH2]; 3.964
C-H: C=CCOC(=O)O[CH]N + [H]; 4.235
C-C: [CH]=C + [CH2]OC(=O)OCN; 4.259
C-O: C=CC[O] + NCO[C]=O; 4.395
C-O: C=CCO[C]=O + NC[O]; 4.415
N-H: C=CCOC(=O)OC[NH] + [H]; 4.492
C-H: C=[C]COC(=O)OCN + [H]; 4.760
C-H: [CH]=CCOC(=O)OCN + [H]; 4.852